**Calculated conformers (gas phase, atoms numbered as in the SMILES, hydrogens last, machine-learned potential, ±0.1 kcal/mol)**

**CO[C@H]1[C@@H](Cc2cccc(F)c2)CC[C@H]1OCc1nc[nH]n1**

conformer: shape | ΔE (kcal/mol)
1: C1-O2-C3-C4 163°; C3-C4-C5-C6 -59°; C4-C5-C6-C7 -82°; C14-C15-O16-C17 -147°; C15-O16-C17-C18 -61° | 0.00
2: C1-O2-C3-C4 162°; C3-C4-C5-C6 -57°; C4-C5-C6-C7 100°; C14-C15-O16-C17 -146°; C15-O16-C17-C18 -60° | 0.11
3: C1-O2-C3-C4 159°; C3-C4-C5-C6 -60°; C4-C5-C6-C7 -82°; C14-C15-O16-C17 -60°; C15-O16-C17-C18 -66° | 1.41
4: C1-O2-C3-C4 162°; C3-C4-C5-C6 -61°; C4-C5-C6-C7 98°; C14-C15-O16-C17 -165°; C15-O16-C17-C18 -180° | 1.76
5: C1-O2-C3-C4 160°; C3-C4-C5-C6 -178°; C4-C5-C6-C7 -100°; C14-C15-O16-C17 -142°; C15-O16-C17-C18 -65° | 2.31

**CO[C@H]1[C@@H](Cc2cccc(F)c2)CC[C@@H]1OCc1nc[nH]n1**

1: C1-O2-C3-C4 162°; C3-C4-C5-C6 -59°; C4-C5-C6-C7 103°; C14-C15-O16-C17 171°; C15-O16-C17-C18 86° | 0.00
2: C1-O2-C3-C4 166°; C3-C4-C5-C6 -60°; C4-C5-C6-C7 -83°; C14-C15-O16-C17 166°; C15-O16-C17-C18 -76° | 1.50
3: C1-O2-C3-C4 171°; C3-C4-C5-C6 -71°; C4-C5-C6-C7 -96°; C14-C15-O16-C17 -54°; C15-O16-C17-C18 -66° | 3.09
4: C1-O2-C3-C4 165°; C3-C4-C5-C6 -179°; C4-C5-C6-C7 -106°; C14-C15-O16-C17 147°; C15-O16-C17-C18 65° | 3.23
5: C1-O2-C3-C4 164°; C3-C4-C5-C6 -178°; C4-C5-C6-C7 -100°; C14-C15-O16-C17 147°; C15-O16-C17-C18 65° | 3.61

**CO[C@H]1[C@H](F)C[C@H]([N+](=O)[O-])[C@]1(C)OC**

1: C1-O2-C3-C4 158°; C6-C7-N8-O9 -37°; C7-C11-O13-C14 76° | 0.00
2: C1-O2-C3-C4 73°; C6-C7-N8-O9 -9°; C7-C11-O13-C14 173° | 0.32
3: C1-O2-C3-C4 75°; C6-C7-N8-O9 135°; C7-C11-O13-C14 -169° | 0.36
4: C1-O2-C3-C4 81°; C6-C7-N8-O9 165°; C7-C11-O13-C14 92° | 1.12

**CO[C@H]1[C@H](F)C[C@H]([N+](=O)[O-])[C@@]1(C)OC**

1: C1-O2-C3-C4 76°; C6-C7-N8-O9 144°; C7-C11-O13-C14 -168° | 0.00
2: C1-O2-C3-C4 77°; C6-C7-N8-O9 -38°; C7-C11-O13-C14 -84° | 0.54
3: C1-O2-C3-C4 85°; C6-C7-N8-O9 148°; C7-C11-O13-C14 171° | 2.01

**CO[C@H]1[C@H](F)C[C@@H]([N+](=O)[O-])[C@]1(C)OC**

1: C1-O2-C3-C4 158°; C6-C7-N8-O9 31°; C7-C11-O13-C14 75° | 0.00
2: C1-O2-C3-C4 79°; C6-C7-N8-O9 -152°; C7-C11-O13-C14 77° | 0.35
3: C1-O2-C3-C4 70°; C6-C7-N8-O9 31°; C7-C11-O13-C14 -176° | 0.66
4: C1-O2-C3-C4 67°; C6-C7-N8-O9 36°; C7-C11-O13-C14 177° | 0.71
5: C1-O2-C3-C4 71°; C6-C7-N8-O9 -151°; C7-C11-O13-C14 173° | 0.75

**CO[C@H]1[C@H](F)C[C@@H]([N+](=O)[O-])[C@@]1(C)OC**

1: C1-O2-C3-C4 69°; C6-C7-N8-O9 -171°; C7-C11-O13-C14 -166° | 0.00
2: C1-O2-C3-C4 70°; C6-C7-N8-O9 -165°; C7-C11-O13-C14 -97° | 1.34
3: C1-O2-C3-C4 153°; C6-C7-N8-O9 19°; C7-C11-O13-C14 -73° | 2.73
4: C1-O2-C3-C4 173°; C6-C7-N8-O9 18°; C7-C11-O13-C14 -95° | 2.88